Calculated bond lengths and angles (isolated molecules, atoms numbered as in the SMILES, hydrogens last):

CC(=O)[C@@H](C)F:

{"bond": "C1-C2", "length_angstrom": 1.500}
{"bond": "C2=O3", "length_angstrom": 1.210}
{"bond": "C2-C4", "length_angstrom": 1.522}
{"bond": "C4-C5", "length_angstrom": 1.511}
{"bond": "C4-F6", "length_angstrom": 1.391}
{"bond": "C1-H7", "length_angstrom": 1.085}
{"bond": "C1-H8", "length_angstrom": 1.089}
{"bond": "C1-H9", "length_angstrom": 1.090}
{"bond": "C4-H10", "length_angstrom": 1.090}
{"bond": "C5-H11", "length_angstrom": 1.087}
{"bond": "C5-H12", "length_angstrom": 1.089}
{"bond": "C5-H13", "length_angstrom": 1.087}

{"angle": "C1-C2-O3", "value_degrees": 123.5}
{"angle": "C1-C2-C4", "value_degrees": 118.0}
{"angle": "O3-C2-C4", "value_degrees": 118.4}
{"angle": "C2-C4-C5", "value_degrees": 111.1}
{"angle": "C2-C4-F6", "value_degrees": 109.9}
{"angle": "C5-C4-F6", "value_degrees": 109.2}

CC(=O)[C@@H](F)CC(=O)O:

{"bond": "C1-C2", "length_angstrom": 1.496}
{"bond": "C2=O3", "length_angstrom": 1.210}
{"bond": "C2-C4", "length_angstrom": 1.527}
{"bond": "C4-F5", "length_angstrom": 1.385}
{"bond": "C4-C6", "length_angstrom": 1.511}
{"bond": "C6-C7", "length_angstrom": 1.504}
{"bond": "C7=O8", "length_angstrom": 1.203}
{"bond": "C7-O9", "length_angstrom": 1.344}
{"bond": "C1-H10", "length_angstrom": 1.088}
{"bond": "C1-H11", "length_angstrom": 1.090}
{"bond": "C1-H12", "length_angstrom": 1.085}
{"bond": "C4-H13", "length_angstrom": 1.092}
{"bond": "C6-H14", "length_angstrom": 1.090}
{"bond": "C6-H15", "length_angstrom": 1.088}
{"bond": "O9-H16", "length_angstrom": 0.966}

{"angle": "C1-C2-O3", "value_degrees": 124.2}
{"angle": "C1-C2-C4", "value_degrees": 118.1}
{"angle": "O3-C2-C4", "value_degrees": 117.6}
{"angle": "C2-C4-F5", "value_degrees": 111.1}
{"angle": "C2-C4-C6", "value_degrees": 112.3}
{"angle": "F5-C4-C6", "value_degrees": 109.6}
{"angle": "C4-C6-C7", "value_degrees": 111.8}
{"angle": "C6-C7-O8", "value_degrees": 125.3}
{"angle": "C6-C7-O9", "value_degrees": 111.6}
{"angle": "O8-C7-O9", "value_degrees": 123.2}